# Enthalpies of homolysis, computed (gas phase, 298.15 K, some bonds left out, ±0.5 kcal/mol)

## CC(Br)CCBr

bond: radicals formed | enthalpy of homolysis (kcal/mol)
C-H: [CH2]C(Br)CCBr + [H] | 100.0
C-H: CC(Br)C[CH]Br + [H] | 99.3
C-H: C[C](Br)CCBr + [H] | 98.1
C-H: CC(Br)[CH]CBr + [H] | 95.8
C-C: [CH3] + Br[CH]CCBr | 90.5
C-C: [CH2]C(C)Br + [CH2]Br | 88.4
C-C: C[CH]Br + [CH2]CBr | 87.5
C-Br: C[CH]CCBr + [Br] | 72.0
C-Br: [CH2]CC(C)Br + [Br] | 71.8

## CC(=C=O)S(C)(=O)=O

C-H: [CH2]S(=O)(=O)C(C)=C=O + [H] | 103.6
C-C: [CH3] + CS(=O)(=O)[C]=C=O | 95.6
C-H: [CH2]C(=C=O)S(C)(=O)=O + [H] | 93.0
C-S: CC(=C=O)[S](=O)=O + [CH3] | 72.4
C-S: C[C]=C=O + C[S](=O)=O | 72.1

## NC(=O)c1nc(S)cs1

C-H: NC(=O)c1nc(S)[c]s1 + [H] | 119.4
N-H: [NH]C(=O)c1nc(S)cs1 + [H] | 116.4
C-N: [NH2] + O=[C]c1nc(S)cs1 | 103.7
C-S: NC(=O)c1n[c]cs1 + [SH] | 89.3
S-H: NC(=O)c1nc([S])cs1 + [H] | 80.2

## COC(=O)NCC#N

C-C: [CH2]NC(=O)OC + [C]#N | 110.4
N-H: COC(=O)[N]CC#N + [H] | 109.3
C-N: CO[C]=O + N#CC[NH] | 101.5
C-O: C[O] + N#CCN[C]=O | 100.9
C-H: [CH2]OC(=O)NCC#N + [H] | 99.8
C-O: [CH3] + N#CCNC([O])=O | 89.7
C-N: COC([NH])=O + [CH2]C#N | 85.3
C-H: COC(=O)N[CH]C#N + [H] | 84.7